# Conformers, computed (isolated molecules, atoms numbered as in the SMILES, hydrogens last, ±0.4 kJ/mol)

## NC(=O)CN(C=O)Cc1ccccc1

conformer: shape | energy above the lowest (kJ/mol)
- 1: H15-N1-C2-O3 7°; N1-C2-C4-N5 78°; C2-C4-N5-C6 -87°; C4-N5-C6-O7 -1°; C4-N5-C8-C9 64°; hydrogen bond N1-H···O7 2.15 Å | 0.0
- 2: H15-N1-C2-O3 -7°; N1-C2-C4-N5 -78°; C2-C4-N5-C6 86°; C4-N5-C6-O7 0°; C4-N5-C8-C9 -66°; hydrogen bond N1-H···O7 2.12 Å | 0.0
- 3: H15-N1-C2-O3 -169°; N1-C2-C4-N5 56°; C2-C4-N5-C6 -83°; C4-N5-C6-O7 4°; C4-N5-C8-C9 -65°; hydrogen bond N1-H···O7 2.02 Å | 3.6
- 4: H15-N1-C2-O3 -170°; N1-C2-C4-N5 54°; C2-C4-N5-C6 -84°; C4-N5-C6-O7 2°; C4-N5-C8-C9 -76°; hydrogen bond N1-H···O7 2.06 Å | 3.8

## O=C(Oc1ccnc(S)n1)c1ccc(C(F)F)cc1

- 1: O1-C2-O3-C4 -4°; C2-O3-C4-C5 -44°; N7-C8-S9-H22 0°; O1-C2-C11-C12 -179°; C13-C14-C15-F16 -154° | 0.0
- 2: O1-C2-O3-C4 -4°; C2-O3-C4-C5 -43°; N7-C8-S9-H22 180°; O1-C2-C11-C12 -180°; C13-C14-C15-F16 -35° | 0.5
- 3: O1-C2-O3-C4 -8°; C2-O3-C4-C5 108°; N7-C8-S9-H22 -179°; O1-C2-C11-C12 -3°; C13-C14-C15-F16 -153° | 1.9
- 4: O1-C2-O3-C4 -12°; C2-O3-C4-C5 117°; N7-C8-S9-H22 0°; O1-C2-C11-C12 -3°; C13-C14-C15-F16 -147° | 2.0
- 5: O1-C2-O3-C4 -10°; C2-O3-C4-C5 110°; N7-C8-S9-H22 0°; O1-C2-C11-C12 179°; C13-C14-C15-F16 -7° | 2.8

## C[C@H]1C[C@H]([N+](=O)[O-])C(=O)O1

- 1: C3-C4-N5-O6 127° | 0.0
- 2: C3-C4-N5-O6 -46° | 3.5

## Nc1ccc(Br)c(C(=O)O)c1

- 1: H12-N1-C2-C3 27°; C5-C7-C8-O9 25°; C7-C8-O10-H16 -178° | 0.0
- 2: H12-N1-C2-C3 -159°; C5-C7-C8-O9 149°; C7-C8-O10-H16 -179° | 0.7
- 3: H12-N1-C2-C3 -28°; C5-C7-C8-O9 -167°; C7-C8-O10-H16 -5° | 7.1
- 4: H12-N1-C2-C3 156°; C5-C7-C8-O9 -75°; C7-C8-O10-H16 -4° | 19.6